Computed positions (Å) and forces (eV/Å, ±0.009), a distorted molecule. Atoms in the order of the SMILES, hydrogens last

**CP(C)[C@H]1C[C@H]1C=O**

Energy above the relaxed shape: 1.220 eV

19
positions, forces
C 1.287 2.062 0.036 -1.070 0.869 2.503
P -0.206 1.068 0.373 0.478 -0.830 -0.817
C -1.109 1.421 -1.194 -1.331 -1.841 -0.947
C 0.558 -0.582 -0.104 -2.978 1.749 1.597
C 1.021 -1.469 0.936 -3.162 1.064 2.139
C -0.208 -1.884 0.195 -1.308 -1.247 -1.536
C -1.604 -1.917 0.868 7.818 6.801 2.469
O -2.488 -2.539 0.565 -6.137 -4.752 -2.122
H 0.944 3.084 0.131 0.010 0.477 0.054
H 1.794 2.008 -0.856 0.871 -0.676 -2.297
H 1.992 1.922 0.847 0.183 -0.118 0.186
H -1.534 2.403 -1.261 0.008 0.687 0.336
H -2.043 0.723 -1.298 1.783 0.987 0.211
H -0.469 1.289 -2.097 -0.372 -0.094 0.595
H 1.066 -0.529 -1.000 1.014 -0.204 -1.774
H 0.857 -1.240 1.992 0.131 0.218 -0.369
H 1.830 -1.983 0.734 3.963 -2.570 -0.695
H -0.178 -2.635 -0.638 0.365 0.630 1.035
H -1.628 -1.072 1.682 -0.266 -1.156 -0.563